Bond lengths and angles, computed (gas phase, atoms numbered as in the SMILES, hydrogens last)

C=C/C=C(/CC(C)=O)C(=O)O:

{"bond": "C1=C2", "length_angstrom": 1.340}
{"bond": "C2-C3", "length_angstrom": 1.450}
{"bond": "C3=C4", "length_angstrom": 1.348}
{"bond": "C4-C5", "length_angstrom": 1.498}
{"bond": "C5-C6", "length_angstrom": 1.522}
{"bond": "C6-C7", "length_angstrom": 1.505}
{"bond": "C6=O8", "length_angstrom": 1.209}
{"bond": "C4-C9", "length_angstrom": 1.483}
{"bond": "C9=O10", "length_angstrom": 1.205}
{"bond": "C9-O11", "length_angstrom": 1.355}

{"angle": "C1-C2-C3", "value_degrees": 120.7}
{"angle": "C2-C3-C4", "value_degrees": 128.8}
{"angle": "C3-C4-C5", "value_degrees": 121.0}
{"angle": "C3-C4-C9", "value_degrees": 122.2}
{"angle": "C5-C4-C9", "value_degrees": 116.8}
{"angle": "C4-C5-C6", "value_degrees": 113.0}
{"angle": "C5-C6-C7", "value_degrees": 115.9}
{"angle": "C5-C6-O8", "value_degrees": 121.7}
{"angle": "C7-C6-O8", "value_degrees": 122.5}
{"angle": "C4-C9-O10", "value_degrees": 127.4}
{"angle": "C4-C9-O11", "value_degrees": 111.2}
{"angle": "O10-C9-O11", "value_degrees": 121.4}

C=C/C=C(\CC(C)=O)C(=O)O:

{"bond": "C1=C2", "length_angstrom": 1.340}
{"bond": "C2-C3", "length_angstrom": 1.449}
{"bond": "C3=C4", "length_angstrom": 1.349}
{"bond": "C4-C5", "length_angstrom": 1.507}
{"bond": "C5-C6", "length_angstrom": 1.522}
{"bond": "C6-C7", "length_angstrom": 1.504}
{"bond": "C6=O8", "length_angstrom": 1.211}
{"bond": "C4-C9", "length_angstrom": 1.479}
{"bond": "C9=O10", "length_angstrom": 1.209}
{"bond": "C9-O11", "length_angstrom": 1.349}

{"angle": "C1-C2-C3", "value_degrees": 121.6}
{"angle": "C2-C3-C4", "value_degrees": 125.0}
{"angle": "C3-C4-C5", "value_degrees": 123.7}
{"angle": "C3-C4-C9", "value_degrees": 120.3}
{"angle": "C5-C4-C9", "value_degrees": 116.0}
{"angle": "C4-C5-C6", "value_degrees": 110.9}
{"angle": "C5-C6-C7", "value_degrees": 116.8}
{"angle": "C5-C6-O8", "value_degrees": 120.8}
{"angle": "C7-C6-O8", "value_degrees": 122.4}
{"angle": "C4-C9-O10", "value_degrees": 124.0}
{"angle": "C4-C9-O11", "value_degrees": 114.2}
{"angle": "O10-C9-O11", "value_degrees": 121.8}

C=C/C=C(\CC(C)=O)C(=O)[S@](C)=O:

{"bond": "C1=C2", "length_angstrom": 1.340}
{"bond": "C2-C3", "length_angstrom": 1.449}
{"bond": "C3=C4", "length_angstrom": 1.351}
{"bond": "C4-C5", "length_angstrom": 1.498}
{"bond": "C5-C6", "length_angstrom": 1.523}
{"bond": "C6-C7", "length_angstrom": 1.503}
{"bond": "C6=O8", "length_angstrom": 1.210}
{"bond": "C4-C9", "length_angstrom": 1.468}
{"bond": "C9=O10", "length_angstrom": 1.211}
{"bond": "C9-S11", "length_angstrom": 1.865}
{"bond": "S11-C12", "length_angstrom": 1.805}
{"bond": "S11=O13", "length_angstrom": 1.484}

{"angle": "C1-C2-C3", "value_degrees": 121.2}
{"angle": "C2-C3-C4", "value_degrees": 125.8}
{"angle": "C3-C4-C5", "value_degrees": 126.1}
{"angle": "C3-C4-C9", "value_degrees": 121.2}
{"angle": "C5-C4-C9", "value_degrees": 112.7}
{"angle": "C4-C5-C6", "value_degrees": 111.8}
{"angle": "C5-C6-C7", "value_degrees": 115.9}
{"angle": "C5-C6-O8", "value_degrees": 121.6}
{"angle": "C7-C6-O8", "value_degrees": 122.5}
{"angle": "C4-C9-O10", "value_degrees": 123.4}
{"angle": "C4-C9-S11", "value_degrees": 124.0}
{"angle": "O10-C9-S11", "value_degrees": 112.6}
{"angle": "C9-S11-C12", "value_degrees": 90.8}
{"angle": "C9-S11-O13", "value_degrees": 114.3}

C=C/C=C(/CC(C)=O)C(=O)c1ccncc1:

{"bond": "C1=C2", "length_angstrom": 1.339}
{"bond": "C2-C3", "length_angstrom": 1.453}
{"bond": "C3=C4", "length_angstrom": 1.346}
{"bond": "C4-C5", "length_angstrom": 1.498}
{"bond": "C5-C6", "length_angstrom": 1.518}
{"bond": "C6-C7", "length_angstrom": 1.504}
{"bond": "C6=O8", "length_angstrom": 1.211}
{"bond": "C4-C9", "length_angstrom": 1.494}
{"bond": "C9=O10", "length_angstrom": 1.218}
{"bond": "C9-C11", "length_angstrom": 1.493}
{"bond": "C11:C12", "length_angstrom": 1.392}
{"bond": "C12:C13", "length_angstrom": 1.388}
{"bond": "C13:N14", "length_angstrom": 1.337}
{"bond": "N14:C15", "length_angstrom": 1.335}
{"bond": "C15:C16", "length_angstrom": 1.390}
{"bond": "C16:C11", "length_angstrom": 1.390}

{"angle": "C1-C2-C3", "value_degrees": 121.8}
{"angle": "C2-C3-C4", "value_degrees": 127.9}
{"angle": "C3-C4-C5", "value_degrees": 121.7}
{"angle": "C3-C4-C9", "value_degrees": 124.5}
{"angle": "C5-C4-C9", "value_degrees": 113.6}
{"angle": "C4-C5-C6", "value_degrees": 112.0}
{"angle": "C5-C6-C7", "value_degrees": 116.4}
{"angle": "C5-C6-O8", "value_degrees": 121.3}
{"angle": "C7-C6-O8", "value_degrees": 122.4}
{"angle": "C4-C9-O10", "value_degrees": 119.2}
{"angle": "C4-C9-C11", "value_degrees": 120.8}
{"angle": "O10-C9-C11", "value_degrees": 120.0}
{"angle": "C9-C11-C12", "value_degrees": 119.2}
{"angle": "C9-C11-C16", "value_degrees": 122.2}

C=C/C=C(\CC(C)=O)C(=O)c1ccncc1:

{"bond": "C1=C2", "length_angstrom": 1.340}
{"bond": "C2-C3", "length_angstrom": 1.450}
{"bond": "C3=C4", "length_angstrom": 1.347}
{"bond": "C4-C5", "length_angstrom": 1.494}
{"bond": "C5-C6", "length_angstrom": 1.521}
{"bond": "C6-C7", "length_angstrom": 1.504}
{"bond": "C6=O8", "length_angstrom": 1.211}
{"bond": "C4-C9", "length_angstrom": 1.487}
{"bond": "C9=O10", "length_angstrom": 1.219}
{"bond": "C9-C11", "length_angstrom": 1.495}
{"bond": "C11:C12", "length_angstrom": 1.391}
{"bond": "C12:C13", "length_angstrom": 1.391}
{"bond": "C13:N14", "length_angstrom": 1.335}
{"bond": "N14:C15", "length_angstrom": 1.337}
{"bond": "C15:C16", "length_angstrom": 1.388}
{"bond": "C16:C11", "length_angstrom": 1.391}

{"angle": "C1-C2-C3", "value_degrees": 122.1}
{"angle": "C2-C3-C4", "value_degrees": 126.5}
{"angle": "C3-C4-C5", "value_degrees": 125.8}
{"angle": "C3-C4-C9", "value_degrees": 120.4}
{"angle": "C5-C4-C9", "value_degrees": 113.8}
{"angle": "C4-C5-C6", "value_degrees": 111.1}
{"angle": "C5-C6-C7", "value_degrees": 116.2}
{"angle": "C5-C6-O8", "value_degrees": 121.4}
{"angle": "C7-C6-O8", "value_degrees": 122.4}
{"angle": "C4-C9-O10", "value_degrees": 120.2}
{"angle": "C4-C9-C11", "value_degrees": 120.0}
{"angle": "O10-C9-C11", "value_degrees": 119.8}
{"angle": "C9-C11-C12", "value_degrees": 122.1}
{"angle": "C9-C11-C16", "value_degrees": 119.4}

C=C/C=C(/CC(C)=O)C(C)=O:

{"bond": "C1=C2", "length_angstrom": 1.339}
{"bond": "C2-C3", "length_angstrom": 1.453}
{"bond": "C3=C4", "length_angstrom": 1.346}
{"bond": "C4-C5", "length_angstrom": 1.498}
{"bond": "C5-C6", "length_angstrom": 1.519}
{"bond": "C6-C7", "length_angstrom": 1.504}
{"bond": "C6=O8", "length_angstrom": 1.211}
{"bond": "C4-C9", "length_angstrom": 1.497}
{"bond": "C9-C10", "length_angstrom": 1.508}
{"bond": "C9=O11", "length_angstrom": 1.217}

{"angle": "C1-C2-C3", "value_degrees": 121.9}
{"angle": "C2-C3-C4", "value_degrees": 128.4}
{"angle": "C3-C4-C5", "value_degrees": 121.1}
{"angle": "C3-C4-C9", "value_degrees": 125.8}
{"angle": "C5-C4-C9", "value_degrees": 113.0}
{"angle": "C4-C5-C6", "value_degrees": 111.9}
{"angle": "C5-C6-C7", "value_degrees": 116.2}
{"angle": "C5-C6-O8", "value_degrees": 121.5}
{"angle": "C7-C6-O8", "value_degrees": 122.3}
{"angle": "C4-C9-C10", "value_degrees": 121.1}
{"angle": "C4-C9-O11", "value_degrees": 118.5}
{"angle": "C10-C9-O11", "value_degrees": 120.4}